Calculated positions (Å), relaxed positions (Å), forces (eV/Å, ±0.009) and work on the way back, half of force times distance (eV), distorted molecules. Atoms in the order of the SMILES, hydrogens last

**O=C1N[C@H](Oc2ccccc2)[C@@H]1c1ccncc1**

30
positions, relaxed positions, forces, work
O 4.188 0.562 0.893 4.226 0.618 0.879 3.005 -0.496 0.301 0.041
C 3.074 0.894 0.925 3.065 0.904 0.884 -4.206 -0.189 -1.126 0.041
N 2.207 1.414 1.841 2.241 1.454 1.835 1.602 1.013 1.369 0.043
C 1.036 1.489 1.005 1.058 1.484 1.021 1.021 0.537 0.675 0.015
O 0.115 0.678 1.610 0.061 0.678 1.584 -3.544 0.148 -1.314 0.113
C -1.189 0.700 0.938 -1.147 0.645 0.938 1.093 -2.002 3.186 0.078
C -1.450 1.268 -0.283 -1.390 1.247 -0.292 4.395 1.733 0.044 0.113
C -2.650 1.180 -0.834 -2.659 1.141 -0.862 -3.746 -1.917 0.699 0.044
C -3.683 0.438 -0.155 -3.669 0.442 -0.222 -0.500 1.249 -3.259 0.108
C -3.400 -0.142 1.041 -3.410 -0.162 1.007 -2.191 -1.589 1.218 0.006
C -2.163 -0.059 1.646 -2.157 -0.061 1.589 0.748 1.951 -2.414 0.069
C 1.868 0.822 -0.107 1.907 0.853 -0.140 0.933 0.982 -1.126 0.052
C 1.415 -0.520 -0.606 1.500 -0.487 -0.657 0.794 7.379 -4.754 0.277
C 1.466 -1.537 0.136 1.462 -1.607 0.169 0.069 -7.510 7.408 0.385
C 1.070 -2.783 -0.344 1.050 -2.821 -0.364 -0.586 -2.192 -1.931 0.067
N 0.723 -2.984 -1.689 0.690 -2.994 -1.638 0.318 -0.597 4.008 0.100
C 0.704 -1.883 -2.392 0.740 -1.918 -2.425 0.136 0.757 -1.291 0.011
C 1.063 -0.621 -1.968 1.133 -0.659 -1.988 0.049 -1.129 1.308 0.010
H 2.467 1.816 2.745 2.429 1.835 2.748 -0.566 -0.090 -0.458 0.009
H 0.665 2.522 0.829 0.662 2.481 0.820 0.111 -0.628 0.014 0.013
H -0.613 1.830 -0.808 -0.613 1.776 -0.823 -1.247 -0.847 0.627 0.018
H -2.817 1.553 -1.793 -2.844 1.607 -1.820 -0.381 0.677 -1.289 0.041
H -4.692 0.289 -0.703 -4.647 0.362 -0.675 1.838 0.307 1.256 0.070
H -4.264 -0.729 1.472 -4.187 -0.715 1.513 1.368 0.625 -0.085 0.055
H -1.943 -0.483 2.567 -1.938 -0.523 2.540 0.412 -0.716 1.396 -0.003
H 2.103 1.533 -0.938 2.076 1.556 -0.956 -0.370 -0.629 0.451 -0.006
H 1.744 -1.595 1.300 1.744 -1.541 1.211 -0.477 0.787 -2.792 0.145
H 1.024 -3.727 0.302 1.009 -3.702 0.264 0.226 1.634 -0.996 0.038
H 0.415 -2.035 -3.402 0.454 -2.070 -3.458 -0.165 0.054 -0.908 0.021
H 1.145 0.171 -2.669 1.150 0.174 -2.678 -0.137 0.697 -0.218 0.002

Sum of the work: 1.977 eV. Energy above the relaxed shape: 1.962 eV

**O=C(CO)O/N=C\c1ccncc1**

21
positions, relaxed positions, forces, work
O 0.990 -0.673 3.234 1.006 -0.667 3.228 -0.575 0.124 -0.690 -0.002
C 0.007 -0.778 2.529 0.017 -0.769 2.559 1.016 -0.699 1.941 0.031
C -1.270 -1.340 3.071 -1.289 -1.302 3.096 -0.672 2.201 1.320 0.065
O -1.163 -1.635 4.450 -1.141 -1.642 4.445 1.064 0.044 -0.312 0.012
O 0.084 -0.412 1.257 0.083 -0.376 1.257 0.548 0.461 -0.956 0.008
N -1.112 -0.591 0.567 -1.138 -0.561 0.582 -0.556 0.372 -0.838 0.007
C -1.061 -0.150 -0.649 -1.075 -0.177 -0.638 -0.207 -0.903 0.594 0.017
C 0.030 0.403 -1.454 -0.005 0.413 -1.451 -1.069 0.865 -1.248 0.021
C -0.313 0.709 -2.825 -0.324 0.664 -2.789 -0.929 -1.574 2.086 0.078
C 0.609 1.209 -3.658 0.628 1.230 -3.625 2.049 0.803 1.537 0.053
N 1.856 1.563 -3.203 1.857 1.561 -3.223 -1.169 -0.006 -2.449 0.024
C 2.121 1.329 -1.970 2.156 1.320 -1.945 2.515 0.632 1.553 0.061
C 1.281 0.779 -1.032 1.281 0.755 -1.023 -0.340 -1.187 1.888 0.023
H -2.033 -0.533 2.958 -2.059 -0.540 2.965 0.348 -0.612 -0.103 -0.003
H -1.591 -2.162 2.511 -1.591 -2.166 2.501 -0.441 -1.329 -0.821 0.007
H -0.225 -1.467 4.695 -0.226 -1.447 4.682 -0.828 -0.134 -0.266 0.001
H -2.022 -0.335 -1.148 -2.019 -0.334 -1.147 0.480 0.219 0.125 0.001
H -1.299 0.408 -3.146 -1.305 0.423 -3.174 -0.088 0.168 -0.267 0.005
H 0.424 1.425 -4.650 0.394 1.428 -4.662 -0.405 0.299 -1.903 0.018
H 3.140 1.622 -1.649 3.154 1.594 -1.632 -0.640 -0.194 -0.132 -0.003
H 1.599 0.557 0.008 1.601 0.593 -0.010 -0.098 0.452 -1.060 0.018

Sum of the work: 0.441 eV. Energy above the relaxed shape: 0.435 eV